Computed positions (Å), relaxed molecules. Atoms in no particular order

atom x y z
H1 -0.37 0.64 1.77
H2 1.73 2.24 -1.48
S3 2.46 1.14 1.72
H4 -0.34 -2.64 0.31
H5 2.51 0.69 -1.74
H6 -1.88 0.49 -0.97
C7 -2.24 0.10 -0.01
H8 0.53 -0.88 1.60
C9 2.40 1.51 -1.03
H10 -3.18 -0.42 -0.17
C11 -0.13 -0.18 1.10
H12 -0.59 -1.71 -1.18
H13 -2.42 0.95 0.66
C14 -1.03 -1.97 -0.21
N15 -1.29 -0.80 0.62
H16 -1.96 -2.51 -0.38
H17 3.36 1.96 -0.83
C18 1.79 0.99 0.23
O19 0.63 0.39 -0.02

Bonds of each atom but hydrogen, with their lengths:
S3: C18 1.64
C7: H6 1.10, H10 1.09, H13 1.10, N15 1.45
C9: H2 1.09, H5 1.09, H17 1.08, C18 1.49
C11: H1 1.09, H8 1.08, N15 1.40, O19 1.47
C14: H4 1.09, H12 1.10, N15 1.46, H16 1.09
N15: C7 1.45, C11 1.40, C14 1.46
C18: S3 1.64, C9 1.49, O19 1.33
O19: C11 1.47, C18 1.33

Double bond: S3=C18

SMILES: CC(=S)OCN(C)C

Atoms in the order of the SMILES: C9, C18, S3, O19, C11, N15, C14, C7

atom x y z
C1 -0.32 0.82 0.49
C2 3.68 -1.52 2.18
C3 3.38 -2.74 1.59
C4 -3.12 2.84 -0.63
C5 2.16 -2.90 0.94
C6 -2.96 1.58 -1.03
C7 2.77 -0.47 2.11
H8 1.91 -3.85 0.49
H9 3.01 0.48 2.57
H10 -2.85 -0.43 -2.91
H11 -2.38 3.59 -0.86
C12 0.66 0.55 1.37
C13 -1.78 1.09 -1.81
C14 1.26 -1.85 0.86
S15 -0.84 -0.16 -0.86
H16 0.84 1.31 2.12
H17 -1.11 1.92 -2.02
H18 4.08 -3.56 1.65
C19 -2.20 0.41 -3.11
H20 -2.74 1.12 -3.73
H21 -0.89 1.74 0.61
H22 -1.33 0.06 -3.66
C23 1.55 -0.61 1.43
H24 4.61 -1.38 2.71
H25 -3.71 0.83 -0.79
H26 -3.99 3.15 -0.07
H27 0.31 -2.01 0.37

Bonds of each atom but hydrogen, with their lengths:
C1: C12 1.34, S15 1.75, H21 1.09
C2: C3 1.39, C7 1.39, H24 1.08
C3: C2 1.39, C5 1.39, H18 1.08
C4: C6 1.33, H11 1.08, H26 1.08
C5: C3 1.39, H8 1.08, C14 1.39
C6: C4 1.33, C13 1.50, H25 1.09
C7: C2 1.39, H9 1.08, C23 1.40
C12: C1 1.34, H16 1.08, C23 1.46
C13: C6 1.50, S15 1.83, H17 1.09, C19 1.53
C14: C5 1.39, C23 1.40, H27 1.08
S15: C1 1.75, C13 1.83
C19: H10 1.08, C13 1.53, H20 1.09, H22 1.09
C23: C7 1.40, C12 1.46, C14 1.40

Double bonds: C1=C12, C4=C6
Aromatic bonds: C2:C3, C2:C7, C3:C5, C5:C14, C7:C23, C14:C23

C13 [C@H]: H17, C19, S15 anticlockwise seen from C6
C1=C12 Z: S15 and C23 on the same side

SMILES: C=C[C@H](C)S/C=C\c1ccccc1

Atoms in the order of the SMILES: C4, C6, C13, C19, S15, C1, C12, C23, C14, C5, C3, C2, C7

atom x y z
H1 -0.67 0.80 -1.94
C2 0.41 1.05 -3.83
H3 -2.88 -1.72 1.98
H4 -2.26 -3.36 1.76
C5 1.42 1.33 -1.48
C6 -2.01 -2.37 2.14
H7 -0.18 -1.35 -0.61
O8 0.14 1.31 0.58
H9 1.30 -2.41 1.18
H10 0.60 -2.90 2.72
H11 -1.87 -0.98 -0.25
H12 -0.35 0.53 -4.41
H13 -1.37 0.18 2.01
C14 0.39 -2.78 1.65
O15 0.00 2.30 -3.27
H16 2.22 1.86 -2.01
H17 -1.35 -2.66 -0.47
H18 -1.84 -2.45 3.21
C19 -0.77 -1.82 1.43
C20 0.24 1.20 -2.39
H21 -0.43 3.37 -0.94
C22 0.63 0.30 1.32
H23 0.15 -3.76 1.24
C24 0.51 3.44 -0.40
H25 1.41 1.04 -4.24
C26 -1.06 -1.69 -0.06
C27 1.11 2.07 -0.19
H28 1.19 4.06 -0.98
C29 -0.47 -0.43 2.04
O30 1.80 0.02 1.37
H31 1.80 0.34 -1.22
H32 -0.16 -0.56 3.07
H33 2.02 2.13 0.41
H34 0.33 3.92 0.56

Bonds of each atom but hydrogen, with their lengths:
C2: H12 1.09, O15 1.43, C20 1.46, H25 1.08
C5: H16 1.10, C20 1.50, C27 1.52, H31 1.09
C6: H3 1.10, H4 1.09, H18 1.09, C19 1.53
O8: C22 1.34, C27 1.45
C14: H9 1.09, H10 1.10, C19 1.52, H23 1.09
O15: C2 1.43, C20 1.43
C19: C6 1.53, C14 1.52, C26 1.52, C29 1.55
C20: H1 1.09, C2 1.46, C5 1.50, O15 1.43
C22: O8 1.34, C29 1.50, O30 1.20
C24: H21 1.09, C27 1.51, H28 1.09, H34 1.09
C26: H7 1.09, H11 1.09, H17 1.09, C19 1.52
C27: C5 1.52, O8 1.45, C24 1.51, H33 1.09
C29: H13 1.09, C19 1.55, C22 1.50, H32 1.08
O30: C22 1.20

Double bond: C22=O30

C27 [C@H]: H33, C5, O8 anticlockwise seen from C24

SMILES: C[C@H](C[C@@H]1CO1)OC(=O)CC(C)(C)C

Atoms in the order of the SMILES: C24, C27, C5, C20, C2, O15, O8, C22, O30, C29, C19, C6, C14, C26

atom x y z
C1 2.14 1.51 1.79
C2 -0.11 0.75 -0.02
C3 0.14 -1.61 -2.25
O4 0.77 0.49 3.54
H5 0.01 -0.91 -3.08
N6 3.69 1.93 3.85
H7 1.07 -1.36 -1.73
C8 -1.32 0.30 -0.80
H9 2.65 0.92 1.03
H10 1.88 2.45 1.30
H11 -2.23 0.51 -0.23
C12 0.88 0.80 2.24
H13 -3.60 -1.46 -1.75
H14 0.23 -2.62 -2.63
P15 -1.27 -1.54 -1.07
O16 0.83 1.29 -0.60
H17 -2.55 -0.95 -3.09
H18 -1.34 0.83 -1.75
C19 -2.66 -1.65 -2.27
C20 3.04 1.77 2.91
H21 -2.70 -2.66 -2.67
C22 -0.12 0.47 1.41
H23 -0.97 -0.05 1.83
H24 1.54 0.78 4.04

Bonds of each atom but hydrogen, with their lengths:
C1: H9 1.09, H10 1.09, C12 1.51, C20 1.46
C2: C8 1.51, O16 1.23, C22 1.46
C3: H5 1.09, H7 1.09, H14 1.08, P15 1.84
O4: C12 1.34, H24 0.96
N6: C20 1.15
C8: C2 1.51, H11 1.09, P15 1.86, H18 1.09
C12: C1 1.51, O4 1.34, C22 1.34
P15: C3 1.84, C8 1.86, C19 1.84
O16: C2 1.23
C19: H13 1.09, P15 1.84, H17 1.08, H21 1.09
C20: C1 1.46, N6 1.15
C22: C2 1.46, C12 1.34, H23 1.08

Double bonds: C2=O16, C12=C22
Triple bond: N6#C20

C22=C12 E: C2 and O4 on opposite sides

SMILES: CP(C)CC(=O)/C=C(/O)CC#N

Atoms in the order of the SMILES: C3, P15, C19, C8, C2, O16, C22, C12, O4, C1, C20, N6

atom x y z
H1 -2.33 2.48 2.00
H2 0.38 2.40 -1.04
O3 0.56 -1.81 -0.73
O4 -0.42 2.94 0.30
H5 2.10 -3.01 -1.41
H6 2.01 -0.62 -1.62
C7 0.92 -0.70 -1.50
N8 -1.93 -0.37 3.31
H9 -0.46 -0.33 0.84
C10 -1.70 0.65 2.82
O11 0.74 1.63 -1.55
C12 0.44 0.56 -0.85
H13 0.49 -0.75 -2.51
C14 1.01 -3.01 -1.32
H15 0.57 -3.15 -2.31
C16 -0.65 1.86 0.86
H17 0.71 -3.82 -0.66
C18 -0.24 0.59 0.33
H19 -0.81 2.54 2.86
C20 -1.40 1.93 2.18

Bonds of each atom but hydrogen, with their lengths:
O3: C7 1.40, C14 1.41
O4: C16 1.24
C7: O3 1.40, H6 1.10, C12 1.50, H13 1.10
N8: C10 1.15
C10: N8 1.15, C20 1.46
O11: H2 0.99, C12 1.31
C12: C7 1.50, O11 1.31, C18 1.36
C14: O3 1.41, H5 1.09, H15 1.09, H17 1.09
C16: O4 1.24, C18 1.44, C20 1.52
C18: H9 1.07, C12 1.36, C16 1.44
C20: H1 1.10, C10 1.46, C16 1.52, H19 1.09

Double bonds: O4=C16, C12=C18
Triple bond: N8#C10

C12=C18 Z: O11 and C16 on the same side

SMILES: COC/C(O)=C/C(=O)CC#N

Atoms in the order of the SMILES: C14, O3, C7, C12, O11, C18, C16, O4, C20, C10, N8

atom x y z
H1 2.52 2.29 -0.08
C2 -2.79 -2.75 0.90
H3 0.82 -1.57 -0.73
H4 3.72 0.60 -1.22
C5 -1.66 -2.03 0.43
H6 -0.90 2.67 0.80
C7 1.75 0.35 -0.51
H8 -1.44 -2.07 -0.63
O9 0.19 -0.60 0.99
H10 0.71 2.70 -1.81
C11 -3.75 -3.38 1.28
C12 1.57 1.76 0.00
H13 1.29 1.72 1.05
C14 2.88 -0.07 -1.09
C15 0.50 2.49 -0.76
H16 2.98 -1.08 -1.44
C17 0.57 -0.56 -0.38
H18 -1.12 -1.29 2.34
C19 -0.66 2.87 -0.24
H20 -0.27 -0.18 -0.97
C21 -0.90 -1.32 1.28
H22 -1.41 3.38 -0.83
H23 -4.60 -3.92 1.62

Bonds of each atom but hydrogen, with their lengths:
C2: C5 1.42, C11 1.21
C5: C2 1.42, H8 1.08, C21 1.34
C7: C12 1.51, C14 1.34, C17 1.50
O9: C17 1.42, C21 1.34
C11: C2 1.21, H23 1.06
C12: H1 1.09, C7 1.51, H13 1.09, C15 1.50
C14: H4 1.08, C7 1.34, H16 1.07
C15: H10 1.09, C12 1.50, C19 1.33
C17: H3 1.10, C7 1.50, O9 1.42, H20 1.09
C19: H6 1.09, C15 1.33, H22 1.08
C21: C5 1.34, O9 1.34, H18 1.08

Double bonds: C5=C21, C7=C14, C15=C19
Triple bond: C2#C11

C5=C21 E: C2 and O9 on opposite sides

SMILES: C#C/C=C/OCC(=C)CC=C

Atoms in the order of the SMILES: C11, C2, C5, C21, O9, C17, C7, C14, C12, C15, C19